# Proton affinities, computed (gas phase, 298.15 K, ±0.5 kcal/mol)

## CN=C(CC(N)=O)OC

| ion formed | atom | proton affinity (kcal/mol) |
| --- | --- | --- |
| C[NH+]=C(CC(N)=O)OC | N | 234.5 |
| CN=C(CC(N)=[OH+])OC | O | 214.3 |

## FC(F)C1CCCCS1

| ion formed | atom | proton affinity (kcal/mol) |
| --- | --- | --- |
| FC(F)C1CCCC[SH+]1 | S | 200.3 |

## ClN1C=CCC1

| ion formed | atom | proton affinity (kcal/mol) |
| --- | --- | --- |
| Cl[NH+]1C=CCC1 | N | 206.9 |

## CC(C)CS(C)=O

| ion formed | atom | proton affinity (kcal/mol) |
| --- | --- | --- |
| CC(C)CS(C)=[OH+] | O | 215.2 |

## NCOC(=O)NCCl

| ion formed | atom | proton affinity (kcal/mol) |
| --- | --- | --- |
| [NH3+]COC(=O)NCCl | N | 212.7 |
| NCOC(=[OH+])NCCl | O | 208.3 |

## Fc1ccnc(Cl)c1

| ion formed | atom | proton affinity (kcal/mol) |
| --- | --- | --- |
| Fc1cc[nH+]c(Cl)c1 | N | 212.1 |

## Cc1cncnc1Cl

| ion formed | atom | proton affinity (kcal/mol) |
| --- | --- | --- |
| Cc1c[nH+]cnc1Cl | N | 212.9 |
| Cc1cnc[nH+]c1Cl | N | 209.6 |

## C1CS1

| ion formed | atom | proton affinity (kcal/mol) |
| --- | --- | --- |
| C1C[SH+]1 | S | 192.7 |

## FC(F)(F)C1COOC1

| ion formed | atom | proton affinity (kcal/mol) |
| --- | --- | --- |
| FC(F)(F)C1CO[OH+]C1 | O | 174.0 |

## c1nsc2c1CCN2

| ion formed | atom | proton affinity (kcal/mol) |
| --- | --- | --- |
| c1[nH+]sc2c1CCN2 | N | 225.9 |
| c1nsc2c1CC[NH2+]2 | N | 208.4 |

## C=C(CC)C1CO1

| ion formed | atom | proton affinity (kcal/mol) |
| --- | --- | --- |
| C=C(CC)C1C[OH+]1 | O | 193.9 |